Computed conformers (isolated molecules, atoms numbered as in the SMILES, hydrogens last, machine-learned potential, ±0.4 kJ/mol)

**COCC(C)(C)c1cc(CNc2ccccc2C#N)nc(N)n1**

{"conformer": "1", "shape": "C1-O2-C3-C4 178°; O2-C3-C4-C5 175°; C3-C4-C7-C8 0°; C8-C9-C10-N11 18°; C9-C10-N11-C12 64°", "delta_e_kj_per_mol": 0.00}
{"conformer": "2", "shape": "C1-O2-C3-C4 -178°; O2-C3-C4-C5 -56°; C3-C4-C7-C8 0°; C8-C9-C10-N11 15°; C9-C10-N11-C12 62°", "delta_e_kj_per_mol": 1.03}
{"conformer": "3", "shape": "C1-O2-C3-C4 -180°; O2-C3-C4-C5 62°; C3-C4-C7-C8 123°; C8-C9-C10-N11 17°; C9-C10-N11-C12 64°", "delta_e_kj_per_mol": 5.18}
{"conformer": "4", "shape": "C1-O2-C3-C4 -179°; O2-C3-C4-C5 176°; C3-C4-C7-C8 -2°; C8-C9-C10-N11 -144°; C9-C10-N11-C12 60°", "delta_e_kj_per_mol": 9.74}
{"conformer": "5", "shape": "C1-O2-C3-C4 -179°; O2-C3-C4-C5 -66°; C3-C4-C7-C8 42°; C8-C9-C10-N11 -23°; C9-C10-N11-C12 179°", "delta_e_kj_per_mol": 10.20}

**C#CO[C@@H]1CCC[C@@]1(CN)NC(C)=O**

{"conformer": "1", "shape": "C2-O3-C4-C5 -71°; C7-C8-C9-N10 173°; C8-C9-N10-H25 77°; C7-C8-N11-C12 65°; C8-N11-C12-C13 172°; hydrogen bond N10-H···O3 2.29 Å", "delta_e_kj_per_mol": 0.00}
{"conformer": "2", "shape": "C2-O3-C4-C5 -68°; C7-C8-C9-N10 166°; C8-C9-N10-H25 -167°; C7-C8-N11-C12 60°; C8-N11-C12-C13 172°; hydrogen bond N10-H···O3 2.24 Å; hydrogen bond N11-H···N10 2.13 Å", "delta_e_kj_per_mol": 4.71}
{"conformer": "3", "shape": "C2-O3-C4-C5 -70°; C7-C8-C9-N10 61°; C8-C9-N10-H25 158°; C7-C8-N11-C12 176°; C8-N11-C12-C13 165°", "delta_e_kj_per_mol": 11.20}
{"conformer": "4", "shape": "C2-O3-C4-C5 -165°; C7-C8-C9-N10 -61°; C8-C9-N10-H25 -62°; C7-C8-N11-C12 57°; C8-N11-C12-C13 173°", "delta_e_kj_per_mol": 12.89}
{"conformer": "5", "shape": "C2-O3-C4-C5 36°; C7-C8-C9-N10 61°; C8-C9-N10-H25 159°; C7-C8-N11-C12 178°; C8-N11-C12-C13 166°", "delta_e_kj_per_mol": 16.24}

**C#CO[C@@H]1CCC[C@]1(CN)NC(C)=O**

{"conformer": "1", "shape": "C2-O3-C4-C5 -71°; C7-C8-C9-N10 -66°; C8-C9-N10-H25 173°; C7-C8-N11-C12 -167°; C8-N11-C12-C13 168°", "delta_e_kj_per_mol": 0.00}
{"conformer": "2", "shape": "C2-O3-C4-C5 -67°; C7-C8-C9-N10 52°; C8-C9-N10-H25 -88°; C7-C8-N11-C12 61°; C8-N11-C12-C13 176°", "delta_e_kj_per_mol": 1.09}
{"conformer": "3", "shape": "C2-O3-C4-C5 -153°; C7-C8-C9-N10 55°; C8-C9-N10-H25 -96°; C7-C8-N11-C12 61°; C8-N11-C12-C13 176°", "delta_e_kj_per_mol": 1.28}
{"conformer": "4", "shape": "C2-O3-C4-C5 55°; C7-C8-C9-N10 -62°; C8-C9-N10-H25 175°; C7-C8-N11-C12 -170°; C8-N11-C12-C13 165°", "delta_e_kj_per_mol": 4.20}
{"conformer": "5", "shape": "C2-O3-C4-C5 -64°; C7-C8-C9-N10 -176°; C8-C9-N10-H25 70°; C7-C8-N11-C12 66°; C8-N11-C12-C13 173°", "delta_e_kj_per_mol": 4.76}